# Bond lengths and angles, calculated (isolated molecules, atoms numbered as in the SMILES, hydrogens last)

## CC(C)CC(=O)/C=C\CC(C)(C)C

| bond | length (Å) |
| --- | --- |
| C1-C2 | 1.523 |
| C2-C3 | 1.524 |
| C2-C4 | 1.521 |
| C4-C5 | 1.516 |
| C5=O6 | 1.217 |
| C5-C7 | 1.484 |
| C7=C8 | 1.342 |
| C8-C9 | 1.494 |
| C9-C10 | 1.545 |
| C10-C11 | 1.527 |
| C10-C12 | 1.526 |
| C10-C13 | 1.526 |

| angle | value (degrees) |
| --- | --- |
| C1-C2-C3 | 110.6 |
| C1-C2-C4 | 110.2 |
| C3-C2-C4 | 110.9 |
| C2-C4-C5 | 114.8 |
| C4-C5-O6 | 121.7 |
| C4-C5-C7 | 114.7 |
| O6-C5-C7 | 123.5 |
| C5-C7-C8 | 126.4 |
| C7-C8-C9 | 127.9 |
| C8-C9-C10 | 114.2 |
| C9-C10-C11 | 110.7 |
| C9-C10-C12 | 110.4 |
| C9-C10-C13 | 107.4 |
| C11-C10-C12 | 109.7 |

## CC(C)CC(=O)/C=C\CC(F)(F)F

| bond | length (Å) |
| --- | --- |
| C1-C2 | 1.523 |
| C2-C3 | 1.524 |
| C2-C4 | 1.522 |
| C4-C5 | 1.512 |
| C5=O6 | 1.218 |
| C5-C7 | 1.483 |
| C7=C8 | 1.339 |
| C8-C9 | 1.498 |
| C9-C10 | 1.503 |
| C10-F11 | 1.340 |
| C10-F12 | 1.342 |
| C10-F13 | 1.336 |

| angle | value (degrees) |
| --- | --- |
| C1-C2-C3 | 110.7 |
| C1-C2-C4 | 110.1 |
| C3-C2-C4 | 110.8 |
| C2-C4-C5 | 114.7 |
| C4-C5-O6 | 122.3 |
| C4-C5-C7 | 115.8 |
| O6-C5-C7 | 122.0 |
| C5-C7-C8 | 124.5 |
| C7-C8-C9 | 125.8 |
| C8-C9-C10 | 111.6 |
| C9-C10-F11 | 111.9 |
| C9-C10-F12 | 112.0 |
| C9-C10-F13 | 111.3 |
| F11-C10-F12 | 106.8 |